Calculated bond lengths and angles of Cc1ccc(C/N=C\[Si](C)(C)C)cc1 (gas phase, atoms numbered as in the SMILES, hydrogens last)

bond: length (Å)
C1-C2: 1.503
C2:C3: 1.392
C3:C4: 1.392
C4:C5: 1.391
C5-C6: 1.508
C6-N7: 1.455
N7=C8: 1.279
C8-Si9: 1.905
Si9-C10: 1.869
Si9-C11: 1.867
Si9-C12: 1.868
C5:C13: 1.395
C13:C14: 1.388
C14:C2: 1.396
C1-H15: 1.088
C1-H16: 1.089
C1-H17: 1.091
C3-H18: 1.083
C4-H19: 1.083
C6-H20: 1.095
C6-H21: 1.093
C8-H22: 1.095
C10-H23: 1.092
C10-H24: 1.090
C10-H25: 1.091
C11-H26: 1.091
C11-H27: 1.091
C11-H28: 1.091
C12-H29: 1.092
C12-H30: 1.091
C12-H31: 1.090
C13-H32: 1.081
C14-H33: 1.083

angle: value (degrees)
C1-C2-C3: 121.0
C1-C2-C14: 120.9
C3-C2-C14: 118.0
C2-C3-C4: 120.9
C3-C4-C5: 120.8
C4-C5-C6: 120.5
C4-C5-C13: 118.6
C6-C5-C13: 121.0
C5-C6-N7: 110.8
C6-N7-C8: 118.7
N7-C8-Si9: 131.6
C8-Si9-C10: 111.4
C8-Si9-C11: 104.6
C8-Si9-C12: 110.8